A distorted molecule: calculated positions (bohr), relaxed positions (bohr), forces (hartree/bohr, ±0.00018) and work on the way back, half of force times distance (hartree); atoms in the order of the SMILES, hydrogens last

# C=C(C)[C@@H]1CCC=C1C=O

22
positions, relaxed positions, forces, work
C 1.820 0.783 3.188 1.820 0.783 3.188 -0.0006 -0.0007 0.0007 0.0000
C -0.361 -0.222 2.415 -0.361 -0.222 2.415 -0.0002 0.0030 0.0011 0.0000
C -2.087 -1.611 4.181 -2.087 -1.611 4.181 0.0010 -0.0006 -0.0001 0.0000
C -1.261 -0.118 -0.299 -1.261 -0.118 -0.299 0.0024 -0.0120 0.0058 0.0000
C -0.478 -2.656 -1.687 -0.495 -2.524 -1.785 -0.0148 0.0921 -0.0737 0.0098
C 1.975 -1.815 -3.150 1.975 -1.815 -3.150 -0.0022 -0.0108 0.0099 0.0000
C 1.771 1.006 -3.373 1.771 1.006 -3.373 -0.0037 -0.0044 0.0026 0.0000
C -0.015 1.928 -1.833 -0.015 1.928 -1.833 -0.0004 -0.0053 -0.0005 0.0000
C -0.629 4.615 -1.610 -0.629 4.615 -1.610 -0.0006 -0.0006 0.0004 0.0000
O -2.262 5.443 -0.233 -2.262 5.443 -0.233 -0.0001 0.0001 0.0000 0.0000
H 3.042 1.814 1.918 3.042 1.814 1.918 0.0002 0.0004 -0.0002 0.0000
H 2.418 0.608 5.135 2.418 0.608 5.135 0.0001 -0.0001 -0.0004 0.0000
H -1.266 -1.781 6.058 -1.266 -1.781 6.058 -0.0001 0.0000 0.0000 0.0000
H -2.499 -3.506 3.474 -2.499 -3.506 3.474 -0.0001 0.0002 0.0001 0.0000
H -3.885 -0.618 4.335 -3.885 -0.618 4.335 -0.0007 0.0002 0.0001 0.0000
H -3.309 0.123 -0.276 -3.309 0.123 -0.276 -0.0001 -0.0006 -0.0003 0.0000
H -1.943 -2.942 -3.188 -1.943 -2.942 -3.188 0.0104 -0.0054 0.0150 0.0000
H -0.291 -4.168 -0.565 -0.291 -4.168 -0.565 0.0076 -0.0551 0.0418 0.0000
H 2.177 -2.754 -4.971 2.177 -2.754 -4.971 -0.0004 -0.0003 0.0001 0.0000
H 3.639 -2.305 -2.026 3.639 -2.305 -2.026 0.0021 0.0009 -0.0018 0.0000
H 2.964 2.151 -4.577 2.964 2.151 -4.577 0.0001 -0.0007 -0.0005 0.0000
H 0.497 5.892 -2.819 0.497 5.892 -2.819 0.0002 -0.0002 -0.0001 0.0000

Sum of the work: 0.0098 hartree. Energy above the relaxed shape: 0.0093 hartree